**Vibrations (calculated, isolated molecules, harmonic)**

**Cc1cnoc1N(O)CCCc1nc[nH]n1, C9H13N5O2**

Vibrational wavenumbers, cm⁻¹: 16, 19, 61, 64, 107, 141, 151, 194, 224, 255, 269, 281, 296, 359, 402, 428, 480, 504, 517, 627, 638, 669, 674, 693, 708, 729, 738, 862, 881, 904, 906, 912, 931, 966, 972, 993, 1010, 1016, 1070, 1081, 1105, 1117, 1138, 1178, 1206, 1221, 1233, 1255, 1279, 1304, 1324, 1332, 1386, 1400, 1408, 1413, 1436, 1477, 1488, 1492, 1493, 1497, 1503, 1506, 1515, 1551, 1564, 1685, 3019, 3046, 3047, 3059, 3085, 3101, 3114, 3121, 3129, 3233, 3271, 3541, 3678
Zero-point energy: 6.367 eV
Entropy at 298.15 K (vibrations below 60 cm^-1 counted as 60): 507.1 J/(mol K)
Rotational constants (GHz): 0.922, 0.333, 0.293

**Cc1cnoc1OC(=O)[C@@H]1CCC[C@H]2c3ccccc3C[C@H]12, C18H19NO3**

Vibrational wavenumbers, cm⁻¹: 21, 29, 47, 74, 85, 108, 116, 137, 160, 188, 224, 232, 250, 259, 285, 318, 345, 359, 400, 428, 446, 457, 466, 499, 530, 562, 608, 638, 641, 661, 668, 718, 730, 754, 766, 788, 804, 830, 857, 862, 878, 891, 901, 902, 933, 942, 948, 965, 976, 999, 1004, 1009, 1042, 1067, 1072, 1074, 1088, 1100, 1113, 1128, 1144, 1165, 1173, 1194, 1209, 1214, 1216, 1227, 1242, 1246, 1271, 1295, 1297, 1308, 1328, 1337, 1345, 1357, 1372, 1379, 1387, 1396, 1398, 1428, 1436, 1486, 1490, 1494, 1495, 1497, 1499, 1504, 1512, 1523, 1629, 1658, 1702, 1829, 2972, 3004, 3021, 3033, 3042, 3044, 3052, 3065, 3075, 3087, 3097, 3105, 3113, 3128, 3174, 3178, 3190, 3204, 3241
Zero-point energy: 9.230 eV
Entropy at 298.15 K (vibrations below 60 cm^-1 counted as 60): 575.9 J/(mol K)
Rotational constants (GHz): 0.466, 0.193, 0.158

**Cc1cnsc1, C4H5NS**

Vibrational wavenumbers, cm⁻¹: 65, 235, 311, 496, 563, 613, 706, 793, 803, 871, 900, 983, 1012, 1066, 1160, 1259, 1372, 1408, 1424, 1496, 1506, 1587, 3046, 3111, 3134, 3193, 3241
Zero-point energy: 2.254 eV
Entropy at 298.15 K (vibrations below 60 cm^-1 counted as 60): 321.6 J/(mol K)
Rotational constants (GHz): 7.429, 2.531, 1.910

**Cc1cnsc1C(=O)c1nnc(C(C)(C)C)o1, C11H13N3O2S**

Vibrational wavenumbers, cm⁻¹: 21, 33, 45, 74, 105, 150, 153, 164, 200, 207, 219, 247, 251, 275, 278, 329, 341, 346, 384, 409, 436, 495, 515, 566, 572, 609, 616, 669, 728, 764, 797, 811, 849, 900, 917, 956, 964, 974, 984, 987, 1020, 1049, 1058, 1058, 1059, 1070, 1183, 1221, 1250, 1254, 1264, 1320, 1356, 1403, 1403, 1413, 1425, 1435, 1450, 1485, 1486, 1492, 1495, 1499, 1508, 1511, 1524, 1557, 1580, 1594, 1712, 3038, 3040, 3047, 3052, 3118, 3120, 3125, 3126, 3127, 3128, 3136, 3136, 3197
Zero-point energy: 6.315 eV
Entropy at 298.15 K (vibrations below 60 cm^-1 counted as 60): 543.1 J/(mol K)
Rotational constants (GHz): 1.134, 0.213, 0.187

**Cc1coc(N(C)[C@@H]2CCC[C@@H]3c4nonc4O[C@@H]3C2)n1, C14H18N4O3**

Vibrational wavenumbers, cm⁻¹: 30, 39, 53, 72, 89, 112, 132, 158, 170, 173, 195, 218, 278, 288, 300, 315, 320, 347, 368, 389, 418, 467, 524, 537, 552, 568, 572, 624, 650, 673, 687, 710, 729, 746, 762, 781, 810, 822, 837, 847, 889, 922, 940, 955, 970, 989, 1012, 1025, 1030, 1043, 1051, 1069, 1088, 1112, 1114, 1139, 1152, 1159, 1181, 1186, 1202, 1226, 1244, 1262, 1266, 1276, 1311, 1321, 1323, 1332, 1366, 1378, 1386, 1389, 1409, 1414, 1420, 1428, 1455, 1468, 1480, 1485, 1488, 1496, 1501, 1502, 1513, 1515, 1523, 1595, 1632, 1674, 1678, 3010, 3030, 3038, 3043, 3045, 3046, 3049, 3070, 3084, 3090, 3097, 3101, 3114, 3125, 3125, 3137, 3176, 3303
Zero-point energy: 8.743 eV
Entropy at 298.15 K (vibrations below 60 cm^-1 counted as 60): 570.7 J/(mol K)
Rotational constants (GHz): 0.607, 0.180, 0.160